**Reaction enthalpies from bond strengths (calculated, isolated molecules, 298.15 K, bond dissociation enthalpies in kJ/mol, from a machine-learned potential, ±2 kJ/mol)**

CCC1CCCC(C(=O)OC)C1 + CCl (chloromethane) -> CCC (propane) + COC(=O)C1CCCC(Cl)C1: ΔH -14.8 kJ/mol
  broken: C-C in CCC1CCCC(C(=O)OC)C1 367.6, C-Cl in CCl (chloromethane) 349.7
  formed: C-C in CCC (propane) 372.4, C-Cl in COC(=O)C1CCCC(Cl)C1 359.7